# Conformers, calculated (gas phase, atoms numbered as in the SMILES, hydrogens last, ±0.1 kcal/mol)

## CS[C@@H](O[C@@H]1NCCC[C@H]1N(C)C)c1ncc(C#N)[nH]1

conformer	shape	ΔE (kcal/mol)
1	C1-S2-C3-O4 157°; S2-C3-O4-C5 41°; C3-O4-C5-N6 -98°; C9-C10-N11-C12 46°; S2-C3-C14-N15 67°; hydrogen bond N20-H···N11 1.75 Å	0.00
2	C1-S2-C3-O4 -66°; S2-C3-O4-C5 -139°; C3-O4-C5-N6 -97°; C9-C10-N11-C12 -165°; S2-C3-C14-N15 19°; O4 on C5 axial; N11 on C10 axial; hydrogen bond N20-H···N6 1.83 Å	2.16
3	C1-S2-C3-O4 -67°; S2-C3-O4-C5 -113°; C3-O4-C5-N6 39°; C9-C10-N11-C12 69°; S2-C3-C14-N15 31°; hydrogen bond N20-H···N11 1.78 Å	3.86
4	C1-S2-C3-O4 -179°; S2-C3-O4-C5 -146°; C3-O4-C5-N6 -67°; C9-C10-N11-C12 160°; S2-C3-C14-N15 136°; O4 on C5 axial; N11 on C10 axial	4.13
5	C1-S2-C3-O4 -57°; S2-C3-O4-C5 -157°; C3-O4-C5-N6 -124°; C9-C10-N11-C12 160°; S2-C3-C14-N15 -150°; O4 on C5 axial; N11 on C10 axial	4.76

## CS[C@@H](O[C@H]1NCCC[C@@H]1N(C)C)c1ncc(C#N)[nH]1

conformer	shape	ΔE (kcal/mol)
1	C1-S2-C3-O4 -70°; S2-C3-O4-C5 -147°; C3-O4-C5-N6 84°; C9-C10-N11-C12 86°; S2-C3-C14-N15 60°; O4 on C5 equatorial; N11 on C10 equatorial; hydrogen bond N20-H···N11 1.87 Å	0.00
2	C1-S2-C3-O4 171°; S2-C3-O4-C5 -156°; C3-O4-C5-N6 84°; C9-C10-N11-C12 87°; S2-C3-C14-N15 74°; O4 on C5 equatorial; N11 on C10 equatorial; hydrogen bond N20-H···N11 1.92 Å	1.24
3	C1-S2-C3-O4 71°; S2-C3-O4-C5 53°; C3-O4-C5-N6 102°; C9-C10-N11-C12 -47°; S2-C3-C14-N15 72°; O4 on C5 equatorial; N11 on C10 equatorial; hydrogen bond N20-H···N6 1.78 Å	2.83
4	C1-S2-C3-O4 -95°; S2-C3-O4-C5 40°; C3-O4-C5-N6 85°; C9-C10-N11-C12 153°; S2-C3-C14-N15 84°; O4 on C5 equatorial; N11 on C10 equatorial; hydrogen bond N20-H···N6 1.85 Å	4.36

## CS[C@@H](O[C@H]1NCCC[C@H]1N(C)C)c1ncc(C#N)[nH]1

conformer	shape	ΔE (kcal/mol)
1	C1-S2-C3-O4 172°; S2-C3-O4-C5 -153°; C3-O4-C5-N6 89°; C9-C10-N11-C12 -153°; S2-C3-C14-N15 72°; O4 on C5 axial; N11 on C10 equatorial; hydrogen bond N20-H···N11 1.86 Å	0.00
2	C1-S2-C3-O4 68°; S2-C3-O4-C5 -158°; C3-O4-C5-N6 85°; C9-C10-N11-C12 -151°; S2-C3-C14-N15 69°; O4 on C5 axial; N11 on C10 equatorial; hydrogen bond N20-H···N11 1.88 Å	1.68
3	C1-S2-C3-O4 165°; S2-C3-O4-C5 -74°; C3-O4-C5-N6 125°; C9-C10-N11-C12 34°; S2-C3-C14-N15 80°; O4 on C5 axial; N11 on C10 equatorial	4.78